Deprotonation enthalpies of CS(=O)(=O)C(C=O)C=CC1CO1 (computed, gas phase, 298.15 K, ±0.02 eV)

{"ion_formed": "CS(=O)(=O)[C-](C=O)C=CC1CO1", "atom": "C", "deprotonation_enthalpy_ev": 14.056}
{"ion_formed": "[CH2-]S(=O)(=O)C(C=O)C=CC1CO1", "atom": "C", "deprotonation_enthalpy_ev": 15.335}